Relaxed molecules: computed positions (Å); atoms in the order of the SMILES, hydrogens last

atom,x (Å),y (Å),z (Å)
C1,0.779,0.180,-3.362
C2,0.355,0.773,-2.401
C3,-0.140,1.470,-1.213
C4,0.696,1.176,0.013
C5,0.054,1.158,1.373
C6,0.561,-0.118,0.764
C7,-0.410,-1.190,0.322
C8,-0.784,-2.067,1.431
C9,-1.072,-2.780,2.360
H10,1.149,-0.335,-4.212
H11,-1.179,1.188,-1.041
H12,-0.142,2.545,-1.401
H13,1.701,1.573,-0.041
H14,-1.020,1.286,1.407
H15,0.587,1.586,2.208
H16,1.478,-0.510,1.183
H17,0.031,-1.786,-0.478
H18,-1.315,-0.739,-0.086
H19,-1.330,-3.411,3.173

SMILES: C#CC[C@H]1C[C@H]1CC#C


atom,x (Å),y (Å),z (Å)
N1,2.464,0.180,-1.489
C2,1.944,-0.555,-0.477
O3,2.565,-0.885,0.512
C4,0.490,-0.999,-0.709
C5,-0.113,-1.667,0.519
C6,-0.718,-0.505,1.314
C7,-1.338,0.380,0.234
C8,-1.538,1.820,0.634
F9,-0.368,2.435,0.845
F10,-2.201,2.514,-0.287
F11,-2.237,1.899,1.776
C12,-0.390,0.222,-0.957
O13,-0.327,0.948,-1.918
H14,1.844,0.602,-2.159
H15,3.371,0.584,-1.341
H16,0.488,-1.618,-1.607
H17,0.640,-2.206,1.085
H18,-0.896,-2.361,0.215
H19,0.079,0.040,1.823
H20,-1.442,-0.824,2.058
H21,-2.314,-0.008,-0.070

SMILES: NC(=O)[C@H]1CC[C@@H](C(F)(F)F)C1=O